Calculated reaction energies (gas phase, 298.15 K, from a machine-learned potential, ±0.6 kcal/mol):

reaction: reaction enthalpy (kcal/mol)
- CC(N)CC(Cl)C1CC1 + Cl (hydrogen chloride) ⇌ CC(N)CCC1CC1 + ClCl (chlorine): 32.9
- CCCCCC(C)N ⇌ CC(N)CCC1CC1 + [H][H] (hydrogen): 35.4
- CCCC1CC1 + CCN (ethylamine) ⇌ CC(N)CCC1CC1 + C (methane): -5.9
- NC(CCl)CCC1CC1 + Cl (hydrogen chloride) ⇌ CC(N)CCC1CC1 + ClCl (chlorine): 28.7
- CCC(C)N + CN(C)C (trimethylamine) ⇌ CC(N)CCN(C)C + C (methane): -4.5
- CC(N)C(Cl)CN(C)C + Cl (hydrogen chloride) ⇌ CC(N)CCN(C)C + ClCl (chlorine): 30.8
- CC(C)N + CCN(C)C ⇌ CC(N)CCN(C)C + C (methane): -3.4
- CN(C)CCC(C)(N)Cl + Cl (hydrogen chloride) ⇌ CC(N)CCN(C)C + ClCl (chlorine): 39.0